Calculated tautomers (gas phase, 298.15 K, ±0.3 kcal/mol):

tautomer A,tautomer B,ΔH (A to B) (kcal/mol),ΔG (A to B) (kcal/mol)
CC(=O)OCN(C)C,C=C(O)OCN(C)C,25.6,26.2
O=C(O)CC(=O)Br,O=C(O)C=C(O)Br,5.4,6.9
O=C(O)CC(=O)Br,O=C(Br)C=C(O)O,6.2,7.5
C#CCC(C)=NO,C#CCC(C)N=O,17.2,16.6